Conformers of COC(=O)[C@@H]1CCN(C=O)C1, computed (isolated molecules, atoms numbered as in the SMILES, hydrogens last, ±0.4 kJ/mol):

conformer: shape, relative energy (kJ/mol)
- 1: C1-O2-C3-O4 1°; O2-C3-C5-C6 -175°; C7-N8-C9-O10 178°, 0.00
- 2: C1-O2-C3-O4 -1°; O2-C3-C5-C6 -98°; C7-N8-C9-O10 -6°, 1.04
- 3: C1-O2-C3-O4 0°; O2-C3-C5-C6 173°; C7-N8-C9-O10 6°, 1.32
- 4: C1-O2-C3-O4 0°; O2-C3-C5-C6 -59°; C7-N8-C9-O10 11°, 1.41
- 5: C1-O2-C3-O4 1°; O2-C3-C5-C6 -175°; C7-N8-C9-O10 -174°, 2.05